Conformers (computed, isolated molecules, atoms numbered as in the SMILES, hydrogens last, machine-learned potential, ±0.4 kJ/mol)

Cc1ccccc1NC(=O)c1ncc[nH]1

| conformer | shape | ΔE (kJ/mol) |
| --- | --- | --- |
| 1 | C6-C7-N8-C9 1°; C7-N8-C9-O10 0°; N8-C9-C11-N12 0°; hydrogen bond N8-H···N12 2.27 Å | 0.0 |
| 2 | C6-C7-N8-C9 121°; C7-N8-C9-O10 6°; N8-C9-C11-N12 2° | 8.1 |

NCc1ccc2cc(O)oc2c1

| conformer | shape | ΔE (kJ/mol) |
| --- | --- | --- |
| 1 | H13-N1-C2-C3 175°; N1-C2-C3-C4 144°; C7-C8-O9-H20 179° | 0.0 |
| 2 | H13-N1-C2-C3 58°; N1-C2-C3-C4 89°; C7-C8-O9-H20 -179° | 0.7 |
| 3 | H13-N1-C2-C3 -178°; N1-C2-C3-C4 47°; C7-C8-O9-H20 179° | 1.4 |
| 4 | H13-N1-C2-C3 58°; N1-C2-C3-C4 89°; C7-C8-O9-H20 -1° | 4.5 |
| 5 | H13-N1-C2-C3 -178°; N1-C2-C3-C4 47°; C7-C8-O9-H20 0° | 5.1 |

C[C@@H](O)CC(=O)CCCO

| conformer | shape | ΔE (kJ/mol) |
| --- | --- | --- |
| 1 | C1-C2-O3-H15 -175°; C1-C2-C4-C5 179°; C2-C4-C5-O6 6°; C4-C5-C7-C8 93°; C5-C7-C8-C9 52°; hydrogen bond O3-H···O6 2.11 Å; hydrogen bond O10-H···O6 2.16 Å | 0.0 |
| 2 | C1-C2-O3-H15 -177°; C1-C2-C4-C5 179°; C2-C4-C5-O6 11°; C4-C5-C7-C8 -167°; C5-C7-C8-C9 69°; hydrogen bond O3-H···O6 2.06 Å | 0.3 |

NNc1ncc([N+](=O)[O-])n1/C=C/c1cccc2cnnnc12

| conformer | shape | ΔE (kJ/mol) |
| --- | --- | --- |
| 1 | H23-N1-N2-C3 89°; N1-N2-C3-N4 -17°; C5-C6-N7-O8 -176°; C6-N10-C11-C12 -149°; C11-C12-C13-C14 -38° | 0.0 |
| 2 | H23-N1-N2-C3 -23°; N1-N2-C3-N4 -16°; C5-C6-N7-O8 -2°; C6-N10-C11-C12 -149°; C11-C12-C13-C14 14° | 3.5 |
| 3 | H23-N1-N2-C3 -87°; N1-N2-C3-N4 17°; C5-C6-N7-O8 173°; C6-N10-C11-C12 142°; C11-C12-C13-C14 170° | 5.7 |
| 4 | H23-N1-N2-C3 -101°; N1-N2-C3-N4 130°; C5-C6-N7-O8 2°; C6-N10-C11-C12 140°; C11-C12-C13-C14 42° | 6.6 |

C#CC[C@@H](C=O)CNC(C)=O

| conformer | shape | ΔE (kJ/mol) |
| --- | --- | --- |
| 1 | C2-C3-C4-C5 62°; C3-C4-C5-O6 127°; C3-C4-C7-N8 -61°; C4-C7-N8-C9 99°; C7-N8-C9-C10 178° | 0.0 |
| 2 | C2-C3-C4-C5 61°; C3-C4-C5-O6 127°; C3-C4-C7-N8 -62°; C4-C7-N8-C9 98°; C7-N8-C9-C10 -179° | 0.2 |
| 3 | C2-C3-C4-C5 -63°; C3-C4-C5-O6 129°; C3-C4-C7-N8 170°; C4-C7-N8-C9 -76°; C7-N8-C9-C10 174° | 0.9 |
| 4 | C2-C3-C4-C5 59°; C3-C4-C5-O6 123°; C3-C4-C7-N8 172°; C4-C7-N8-C9 -80°; C7-N8-C9-C10 174° | 2.6 |
| 5 | C2-C3-C4-C5 -68°; C3-C4-C5-O6 130°; C3-C4-C7-N8 52°; C4-C7-N8-C9 70°; C7-N8-C9-C10 177° | 6.4 |

O=CCCCOC(F)(F)F

| conformer | shape | ΔE (kJ/mol) |
| --- | --- | --- |
| 1 | O1-C2-C3-C4 3°; C2-C3-C4-C5 70°; C3-C4-C5-O6 62°; C4-C5-O6-C7 -178°; C5-O6-C7-F8 -60° | 0.0 |
| 2 | O1-C2-C3-C4 2°; C2-C3-C4-C5 -176°; C3-C4-C5-O6 -61°; C4-C5-O6-C7 179°; C5-O6-C7-F8 61° | 2.3 |
| 3 | O1-C2-C3-C4 -3°; C2-C3-C4-C5 -69°; C3-C4-C5-O6 -53°; C4-C5-O6-C7 -76°; C5-O6-C7-F8 -50° | 4.5 |
| 4 | O1-C2-C3-C4 0°; C2-C3-C4-C5 71°; C3-C4-C5-O6 174°; C4-C5-O6-C7 178°; C5-O6-C7-F8 59° | 5.1 |
| 5 | O1-C2-C3-C4 2°; C2-C3-C4-C5 -176°; C3-C4-C5-O6 -54°; C4-C5-O6-C7 -73°; C5-O6-C7-F8 -47° | 7.7 |